## Giraffe cut from germanium, Ge65H84, heated, 1.5 ps at each temperature, computed

| temperature (K) | bonds left from before heating | pieces | outcome |
| --- | --- | --- | --- |
| 300 | 100% | 1 | holds its shape |
| 700 | 100% | 1 | holds its shape |
| 1100 | 100% | 1 | holds its shape |
| 1600 | 100% | 1 | holds its shape |
| 2200 | 94% | 2 | loses a piece |

Pieces at the end of 2200 K: Ge65H83 and H


## House cut from cubic boron nitride, B14H26N14, heated, 1.5 ps at each temperature

| temperature (K) | bonds left from before heating | pieces | outcome |
| --- | --- | --- | --- |
| 300 | 100% | 1 | holds its shape |
| 700 | 100% | 1 | holds its shape |
| 1100 | 100% | 1 | holds its shape |
| 1600 | 98% | 1 | holds its shape |
| 2200 | 95% | 1 | holds its shape |


## Pyramid cut from silicon carbide, C4H14Si5, heated, 1.5 ps at each temperature

temperature (K): 300, 700, 1100, 1600, 2200
bonds left from before heating: 100%, 100%, 100%, 100%, 100%
pieces: 1, 1, 1, 1, 1
outcome: holds its shape, holds its shape, holds its shape, holds its shape, bends but holds